Bond lengths and angles, computed (isolated molecules, atoms numbered as in the SMILES, hydrogens last)

**COc1cccc2ccc(S(C)(=O)=O)cc12**

{"bond": "C1-O2", "length_angstrom": 1.416}
{"bond": "O2-C3", "length_angstrom": 1.353}
{"bond": "C3:C4", "length_angstrom": 1.374}
{"bond": "C4:C5", "length_angstrom": 1.414}
{"bond": "C5:C6", "length_angstrom": 1.368}
{"bond": "C6:C7", "length_angstrom": 1.417}
{"bond": "C7:C8", "length_angstrom": 1.418}
{"bond": "C8:C9", "length_angstrom": 1.369}
{"bond": "C9:C10", "length_angstrom": 1.412}
{"bond": "C10-S11", "length_angstrom": 1.763}
{"bond": "S11-C12", "length_angstrom": 1.768}
{"bond": "S11=O13", "length_angstrom": 1.433}
{"bond": "S11=O14", "length_angstrom": 1.434}
{"bond": "C10:C15", "length_angstrom": 1.372}
{"bond": "C15:C16", "length_angstrom": 1.412}
{"bond": "C16:C3", "length_angstrom": 1.428}
{"bond": "C16:C7", "length_angstrom": 1.417}

{"angle": "C1-O2-C3", "value_degrees": 117.0}
{"angle": "O2-C3-C4", "value_degrees": 124.8}
{"angle": "O2-C3-C16", "value_degrees": 114.8}
{"angle": "C4-C3-C16", "value_degrees": 120.3}
{"angle": "C3-C4-C5", "value_degrees": 119.8}
{"angle": "C4-C5-C6", "value_degrees": 121.4}
{"angle": "C5-C6-C7", "value_degrees": 119.9}
{"angle": "C6-C7-C8", "value_degrees": 121.6}
{"angle": "C6-C7-C16", "value_degrees": 119.5}
{"angle": "C8-C7-C16", "value_degrees": 118.9}
{"angle": "C7-C8-C9", "value_degrees": 121.1}
{"angle": "C8-C9-C10", "value_degrees": 119.1}
{"angle": "C9-C10-S11", "value_degrees": 119.1}
{"angle": "C9-C10-C15", "value_degrees": 121.8}

**C=CCC[C@H](C)ON=O**

{"bond": "C1=C2", "length_angstrom": 1.332}
{"bond": "C2-C3", "length_angstrom": 1.497}
{"bond": "C3-C4", "length_angstrom": 1.530}
{"bond": "C4-C5", "length_angstrom": 1.516}
{"bond": "C5-C6", "length_angstrom": 1.513}
{"bond": "C5-O7", "length_angstrom": 1.446}
{"bond": "O7-N8", "length_angstrom": 1.408}
{"bond": "N8=O9", "length_angstrom": 1.175}

{"angle": "C1-C2-C3", "value_degrees": 124.4}
{"angle": "C2-C3-C4", "value_degrees": 112.4}
{"angle": "C3-C4-C5", "value_degrees": 113.5}
{"angle": "C4-C5-C6", "value_degrees": 113.0}
{"angle": "C4-C5-O7", "value_degrees": 106.5}
{"angle": "C6-C5-O7", "value_degrees": 109.2}
{"angle": "C5-O7-N8", "value_degrees": 109.9}
{"angle": "O7-N8-O9", "value_degrees": 111.0}